Calculated positions (Å) and forces (eV/Å, ±0.009), distorted molecules. Atoms in the order of the SMILES, hydrogens last

NC(=O)[C@@H]1CC[C@H]1c1ccncc1

Energy above the relaxed shape: 4.953 eV

atom x y z Fx Fy Fz
N1 -0.991 2.648 -0.456 0.605 -3.045 2.845
C2 0.184 2.517 0.400 -9.625 -7.417 -3.115
O3 0.973 3.279 0.561 7.191 7.553 1.241
C4 0.181 1.156 0.957 3.749 -2.357 2.817
C5 1.346 0.830 2.106 -2.395 9.119 2.118
C6 1.586 -0.380 1.542 -1.991 -6.540 -1.168
C7 0.967 -0.044 0.180 -3.594 0.467 4.010
C8 0.061 -0.882 -0.550 -2.077 -3.208 -2.791
C9 0.172 -0.971 -1.996 -7.785 -7.229 7.342
C10 -0.671 -1.859 -2.649 -2.156 -0.108 5.787
N11 -1.715 -2.580 -2.025 2.566 1.019 -4.014
C12 -1.785 -2.407 -0.765 -5.910 -4.927 1.317
C13 -1.016 -1.719 -0.002 5.703 5.673 2.878
H14 -1.558 1.791 -0.666 1.142 1.488 0.318
H15 -0.949 3.332 -1.111 -0.088 2.287 -2.285
H16 -0.604 0.707 1.513 -1.667 0.202 -0.530
H17 1.017 1.234 3.127 0.163 -2.014 -0.802
H18 2.080 1.593 1.958 1.050 0.278 -0.727
H19 0.912 -1.115 2.014 0.218 -0.224 -0.159
H20 2.518 -0.833 1.529 1.989 -0.593 0.003
H21 1.688 0.393 -0.319 3.372 2.027 -3.283
H22 0.738 -0.407 -2.398 7.459 6.828 -5.564
H23 -0.722 -1.996 -3.608 0.326 -0.494 -5.431
H24 -2.650 -3.049 -0.213 1.834 1.577 -1.320
H25 -1.216 -1.587 1.041 -0.079 -0.363 0.516

S/C=C\C=C\Cl

Energy above the relaxed shape: 2.545 eV

atom x y z Fx Fy Fz
S1 0.714 -2.271 0.742 0.397 -1.518 0.486
C2 -0.722 -1.345 0.340 0.567 -7.464 2.290
C3 -0.408 -0.202 0.025 -9.676 8.454 -3.395
C4 0.513 0.733 -0.175 5.179 1.115 0.124
C5 0.479 2.011 -0.564 -0.421 -0.006 -0.039
Cl6 1.898 2.970 -0.730 -0.132 -0.163 0.041
H7 0.068 -3.399 1.044 0.185 -0.125 0.056
H8 -1.661 -1.872 0.414 -0.022 0.509 -0.154
H9 -1.635 0.420 -0.271 3.048 -1.444 0.706
H10 1.470 0.276 0.048 0.942 0.679 -0.119
H11 -0.433 2.536 -0.804 -0.067 -0.037 0.006

CC[C@@](N)(C#N)Cc1ccc(N)cc1

Energy above the relaxed shape: 2.314 eV

atom x y z Fx Fy Fz
C1 4.070 0.158 0.911 -2.119 2.420 -0.167
C2 3.028 0.168 -0.254 2.014 -1.325 -0.716
C3 1.565 0.174 0.170 1.182 -3.574 -1.520
N4 1.291 -1.070 0.904 1.680 0.342 0.066
C5 1.354 1.349 0.859 -2.460 9.020 6.829
N6 1.134 2.348 1.579 1.441 -6.102 -4.590
C7 0.709 0.087 -1.053 1.609 0.287 -3.343
C8 -0.706 -0.052 -0.825 -3.737 3.782 0.449
C9 -1.411 -1.220 -0.794 1.357 -3.754 -0.521
C10 -2.779 -1.385 -0.547 1.217 2.242 0.313
C11 -3.488 -0.243 -0.248 -2.813 0.183 0.714
N12 -4.906 -0.286 0.049 3.415 -6.232 -3.559
C13 -2.916 1.005 -0.272 4.409 -0.782 -1.586
C14 -1.535 1.176 -0.633 -2.922 -8.014 0.889
H15 3.853 1.038 1.585 0.085 -0.977 -0.449
H16 5.032 0.370 0.533 1.113 -0.206 -0.500
H17 4.037 -0.732 1.469 0.129 -1.121 0.649
H18 3.243 1.051 -0.873 -0.257 -0.215 0.112
H19 3.235 -0.761 -0.911 -0.584 1.392 0.968
H20 0.355 -1.121 1.188 -1.661 0.055 0.252
H21 1.823 -1.060 1.755 0.320 -0.138 0.371
H22 0.941 0.972 -1.724 -0.439 -0.699 0.848
H23 1.066 -0.773 -1.681 -0.121 0.479 0.822
H24 -0.792 -2.193 -0.978 -1.166 1.766 0.330
H25 -3.249 -2.303 -0.455 -0.533 -1.715 -0.131
H26 -5.174 -1.204 0.424 0.105 0.744 -0.390
H27 -5.268 0.372 0.557 -2.051 4.823 3.474
H28 -3.460 1.856 -0.145 -1.633 2.107 0.533
H29 -1.157 2.064 -0.627 2.421 5.214 -0.146